**Calculated reaction thermochemistry (gas phase, 298.15 K, from a machine-learned potential, ±3 kJ/mol)**

reaction: type; heat of reaction (kJ/mol); Gibbs energy of reaction (kJ/mol)
CC(=O)NCC(C)CNC(C)=O + water (O) -> CC(=O)NCC(C)CN + acetic acid (CC(=O)O): hydrolysis of the C(=O)-N bond; 38; 32
CC(=O)NCC(C)CNC(C)=O + methane (C) -> CCCNC(C)=O + CCNC(C)=O: exchange of groups with methane; 41; 24